## Conformers of O[C@@H]([C@@H]1C[C@H]2CC[C@H](S)C[C@@]23CCCC[C@H]13)[C@H]1CCCCO1 (computed, gas phase, atoms numbered as in the SMILES, hydrogens last, from a machine-learned potential, ±0.4 kJ/mol)

conformer,shape,relative energy (kJ/mol)
1,H23-O1-C2-C3 -171°; O1-C2-C3-C4 -57°; C7-C8-S9-H34 -66°; O1-C2-C17-C18 -64°; C4 on C5 equatorial; S9 on C8 equatorial; C12 on C11 axial; C16 on C11 equatorial; C10 on C11 axial; C5 on C11 equatorial; C3 on C16 equatorial; C2 on C17 equatorial; hydrogen bond O1-H···O22 2.17 Å,0.0
2,H23-O1-C2-C3 -171°; O1-C2-C3-C4 -57°; C7-C8-S9-H34 174°; O1-C2-C17-C18 -64°; C4 on C5 equatorial; S9 on C8 equatorial; C12 on C11 axial; C16 on C11 equatorial; C10 on C11 axial; C5 on C11 equatorial; C3 on C16 equatorial; C2 on C17 equatorial; hydrogen bond O1-H···O22 2.17 Å,2.1
3,H23-O1-C2-C3 -172°; O1-C2-C3-C4 34°; C7-C8-S9-H34 -68°; O1-C2-C17-C18 -67°; C4 on C5 equatorial; S9 on C8 equatorial; C12 on C11 axial; C16 on C11 equatorial; C10 on C11 axial; C5 on C11 equatorial; C3 on C16 equatorial; C2 on C17 equatorial; hydrogen bond O1-H···O22 2.14 Å,10.3
4,H23-O1-C2-C3 -95°; O1-C2-C3-C4 67°; C7-C8-S9-H34 -69°; O1-C2-C17-C18 -174°; C4 on C5 equatorial; S9 on C8 equatorial; C12 on C11 axial; C16 on C11 equatorial; C10 on C11 axial; C5 on C11 equatorial; C3 on C16 equatorial; C2 on C17 equatorial; hydrogen bond O1-H···O22 2.05 Å,13.2